Tautomers, computed (isolated molecules, 298.15 K, machine-learned potential, ±0.03 eV)

tautomer A                 tautomer B              ΔH (A to B) (eV)  ΔG (A to B) (eV)
OC(=N[SiH3])NC1CC1         O=C(N[SiH3])NC1CC1      -0.713            -0.689
OC(=NC1CC1)N[SiH3]         O=C(N[SiH3])NC1CC1      -0.688            -0.686
OC(=Nc1ccco1)Nc1ccccc1     O=C(Nc1ccccc1)Nc1ccco1  -0.410            -0.435
O=C(N=C1CC=CO1)Nc1ccccc1   O=C(Nc1ccccc1)Nc1ccco1  -0.181            -0.205
OC(=Nc1ccccc1)Nc1ccco1     O=C(Nc1ccccc1)Nc1ccco1  -0.588            -0.583
OC(=Nc1ccccc1)N=C1CC=CO1   O=C(Nc1ccccc1)Nc1ccco1  -0.884            -0.902
OC(=Nc1ccco1)N=C1CC=CO1    O=C(Nc1ccco1)Nc1ccco1   -0.774            -0.804
O=C(N=C1CC=CO1)Nc1ccco1    O=C(Nc1ccco1)Nc1ccco1   -0.178            -0.205
OC(=Nc1ccco1)Nc1ccco1      O=C(Nc1ccco1)Nc1ccco1   -0.395            -0.420
O=C(N=C1CC=CO1)N=C1CC=CO1  O=C(Nc1ccco1)Nc1ccco1   -0.811            -0.836
O=C(N=C1CC=CO1)Nc1cccs1    O=C(Nc1ccco1)Nc1cccs1   -0.120            -0.153
OC(=Nc1cccs1)N=C1CC=CO1    O=C(Nc1ccco1)Nc1cccs1   -0.789            -0.822
O=C(N=C1CC=CS1)Nc1ccco1    O=C(Nc1ccco1)Nc1cccs1   -0.279            -0.301
OC(=Nc1ccco1)N=C1CC=CS1    O=C(Nc1ccco1)Nc1cccs1   -0.824            -0.855